## Computed isomers (isolated molecules, 298.15 K)

### C11H12 (±0.9 kJ/mol)

isomer	ΔH relative to the lowest isomer listed (kJ/mol)
C=CC[C@H]1C=CC2=CC=C[C@@H]21	0
C=CC[C@H]1C=CC2=CC=C[C@H]21	1

### C18H24N2O4 (±1.4 kJ/mol)

isomer	ΔH relative to the lowest isomer listed (kJ/mol)
O=C(O[C@H]1C[C@H]2OCN[C@H]2[C@@H]2CCC[C@H]21)c1[nH]cc2c1CCCO2	0
O=C(O[C@H]1C[C@H]2OCN[C@@H]2[C@H]2CCC[C@H]21)c1[nH]cc2c1CCCO2	10
O=C(O[C@H]1C[C@@H]2OCN[C@H]2[C@H]2CCC[C@H]21)c1[nH]cc2c1CCCO2	15
O=C(O[C@H]1C[C@H]2OCN[C@@H]2[C@@H]2CCC[C@@H]21)c1[nH]cc2c1CCCO2	15

### C10H16S (±0.9 kJ/mol)

isomer	ΔH relative to the lowest isomer listed (kJ/mol)
C=CC[C@H]1CCC=C[C@@H]1SC	0
C=CC[C@H]1CCC=C[C@H]1SC	5

### C5H9NO4 (±1.9 kJ/mol)

isomer	ΔH relative to the lowest isomer listed (kJ/mol)
CC(=O)C[C@](N)(O)C(=O)O	0
N[C@](O)(C=O)CCC(=O)O	23
COC(=O)C[C@](N)(O)C=O	68
NC(=O)CC(O)(O)[C@H]1CO1	104
N[C@](O)(CC(=O)O)[C@H]1CO1	111
N[C@](O)(C[C@H]1CO1)C(=O)O	117

### C8H10N2OS (±2 kJ/mol)

isomer	ΔH relative to the lowest isomer listed (kJ/mol)
Nc1cccc(C(=O)NCS)c1	0
NC(=O)CSCc1ccncc1	16
CSc1cnccc1NC(C)=O	17
CC(=O)NC(=N)Cc1cccs1	32
C=C(C)NC(=O)Nc1cccs1	67
C[C@H](/C=N/O)c1ccnc(S)c1	213

### C16H26N2O2 (±1.3 kJ/mol)

isomer	ΔH relative to the lowest isomer listed (kJ/mol)
O=C(NC1CC1)[C@H]1CCC[C@@]2(CO[C@H]3CCNC3)C[C@@H]12	0
O=C(NC1CC1)[C@H]1CCC[C@]2(CO[C@H]3CCNC3)C[C@H]12	4
O=C(NC1CC1)[C@H]1CCC[C@@]2(CO[C@H]3CCNC3)C[C@H]12	127

### C15H24N4O3S (±1.4 kJ/mol)

isomer	ΔH relative to the lowest isomer listed (kJ/mol)
CO[C@H]1[C@@H](NCOc2cncnc2)COC[C@@H]1NCC1CSC1	0
CO[C@H]1[C@H](NCC2CSC2)COC[C@@H]1NCOc1cncnc1	3
CO[C@@H]1[C@H](NCC2CSC2)COC[C@@H]1NCOc1cncnc1	8
CO[C@H]1[C@H](NCOc2cncnc2)COC[C@H]1NCC1CSC1	20

### C9H11NO2 (±0.9 kJ/mol)

isomer	ΔH relative to the lowest isomer listed (kJ/mol)
C=C[C@H](C#N)O/C=C\CC(C)=O	0
C=C[C@H](C#N)O/C=C/CC(C)=O	1